**Bond lengths and angles of C#C[C@@H](Cc1cnon1)Cc1noc(C(C)C)n1 (calculated, gas phase, atoms numbered as in the SMILES, hydrogens last)**

bond: length (Å)
C1#C2: 1.205
C2-C3: 1.463
C3-C4: 1.544
C4-C5: 1.495
C5:C6: 1.422
C6:N7: 1.301
N7:O8: 1.370
O8:N9: 1.367
C3-C10: 1.540
C10-C11: 1.486
C11:N12: 1.304
N12:O13: 1.402
O13:C14: 1.339
C14-C15: 1.489
C15-C16: 1.522
C15-C17: 1.531
C14:N18: 1.297
N9:C5: 1.304
N18:C11: 1.376
C1-H19: 1.062
C3-H20: 1.092
C4-H21: 1.090
C4-H22: 1.088
C6-H23: 1.076
C10-H24: 1.089
C10-H25: 1.090
C15-H26: 1.092
C16-H27: 1.089
C16-H28: 1.088
C16-H29: 1.089
C17-H30: 1.088
C17-H31: 1.090
C17-H32: 1.089

angle: value (degrees)
C1-C2-C3: 178.4
C2-C3-C4: 109.7
C2-C3-C10: 108.7
C4-C3-C10: 113.2
C3-C4-C5: 113.0
C4-C5-C6: 130.5
C4-C5-N9: 121.5
C6-C5-N9: 108.0
C5-C6-N7: 109.3
C6-N7-O8: 105.4
N7-O8-N9: 111.0
O8-N9-C5: 106.2
C3-C10-C11: 112.6
C10-C11-N12: 122.0